Reaction energies, computed (gas phase, 298.15 K, ±2 to 4 kJ/mol):

| reaction | reaction enthalpy (kJ/mol) | ΔG (kJ/mol) |
| --- | --- | --- |
| O=C(O)C1CCCc2ccncc21 + chlorine (ClCl) → O=C(O)C1c2cnccc2CCC1Cl + hydrogen chloride (Cl) | -128.0 | -125.3 |
| O=C(O)C1CCCc2ccncc21 → c1cc2c(cn1)CCCC2 + carbon dioxide (O=C=O) | -29.8 | -75.8 |
| O=C(O)C1CCCc2ccncc21 + methanol (CO) → COC(=O)C1CCCc2ccncc21 + water (O) | -18.4 | -15.0 |
| O=C(O)C1CCCc2ccncc21 + nitric acid (O[N+](=O)[O-]) → O=C(O)C1CCCc2c1cncc2[N+](=O)[O-] + water (O) | -110.8 | -104.2 |
| O=C(O)C1CCCc2ccncc21 + chlorine (ClCl) → O=C(O)C1CCCc2ccnc(Cl)c21 + hydrogen chloride (Cl) | -133.1 | -131.3 |
| O=C(O)C1CCCc2ccncc21 + nitric acid (O[N+](=O)[O-]) → O=C(O)C1CCCc2cc([N+](=O)[O-])ncc21 + water (O) | -122.5 | -116.7 |
| O=C(O)C1CCCc2ccncc21 + chlorine (ClCl) → O=C(O)C1CC(Cl)Cc2ccncc21 + hydrogen chloride (Cl) | -130.4 | -128.4 |
| O=C(O)C1CCCc2ccncc21 + methane (C) → CC1CCCc2ccncc21 + formic acid (O=CO) | 34.8 | 26.0 |
| CC#CC1COC(=O)C1CCl + hydrogen ([H][H]) → CC=CC1COC(=O)C1CCl | -166.4 | -126.0 |
| CC#CC1COC(=O)C1CCl + methane (C) → propyne (C#CC) + CC1COC(=O)C1CCl | 21.9 | 20.7 |
| CC#CC1COC(=O)C1CCl + chlorine (ClCl) → CC#CC1(Cl)COC(=O)C1CCl + hydrogen chloride (Cl) | -109.8 | -106.5 |
| CC#CC1COC(=O)C1CCl → C=C1C(=O)OCC1C#CC + hydrogen chloride (Cl) | 59.8 | 14.5 |
| CC#CC1COC(=O)C1CCl + chlorine (ClCl) → O=C1OCC(C#CCCl)C1CCl + hydrogen chloride (Cl) | -99.0 | -94.3 |
| CC#CC1COC(=O)C1CCl + water (O) → CC#CC1COC(=O)C1CO + hydrogen chloride (Cl) | 15.3 | 18.1 |
| CN(C)C=C(O)CP(C)C + hydrogen ([H][H]) → CN(C)CC(O)CP(C)C | -92.9 | -56.3 |
| CN(C)C=C(O)CP(C)C + methane (C) → CCP(C)C + CN(C)C=CO | 38.9 | 27.1 |
| CN(C)C=C(O)CP(C)C + hydrogen bromide (Br) → CN(C)C(Br)C(O)CP(C)C | -64.9 | -19.3 |
| CN(C)C=C(O)CP(C)C + hydrogen bromide (Br) → CN(C)CC(O)(Br)CP(C)C | -61.0 | -14.1 |
| CN(C)C=C(O)CP(C)C + water (O) → CN(C)C(O)C(O)CP(C)C | -29.4 | 17.5 |
| CN(C)C=C(O)CP(C)C + hydrogen chloride (Cl) → CN(C)CC(O)(Cl)CP(C)C | -55.3 | -8.2 |
| CN(C)C=C(O)CP(C)C + bromine (BrBr) → CN(C)C(Br)C(O)(Br)CP(C)C | -123.7 | -72.7 |
| CN(C)C=C(O)CP(C)C + chlorine (ClCl) → CN(C)C=C(O)C(Cl)P(C)C + hydrogen chloride (Cl) | -115.1 | -113.1 |
| C=C(C1CC1)N(C)C + hydrogen bromide (Br) → CN(C)C(C)(Br)C1CC1 | -85.0 | -38.4 |
| C=C(C1CC1)N(C)C + hydrogen ([H][H]) → C=C(C(C)C)N(C)C | -148.0 | -113.5 |
| C=C(C1CC1)N(C)C + chlorine (ClCl) → C=C(C1CC1)N(C)CCl + hydrogen chloride (Cl) | -144.4 | -142.0 |
| C=C(C1CC1)N(C)C + methane (C) → C=CN(C)C + methylcyclopropane (CC1CC1) | 18.8 | 9.2 |
| C=C(C1CC1)N(C)C + bromine (BrBr) → CN(C)C(Br)(CBr)C1CC1 | -129.8 | -81.6 |
| C=C(C1CC1)N(C)C + 1,3-butadiene (C=CC=C) → CN(C)C1(C2CC2)CC=CCC1 | -129.1 | -64.5 |
| C=C(C1CC1)N(C)C + hydrogen bromide (Br) → CN(C)C(CBr)C1CC1 | -44.7 | 1.4 |
| C=C(C1CC1)N(C)C + chlorine (ClCl) → C=C(N(C)C)C1(Cl)CC1 + hydrogen chloride (Cl) | -121.6 | -118.0 |
| CP(C)C1C(=O)NC(=O)C1c1ccc(N)cc1 + nitric acid (O[N+](=O)[O-]) → CP(C)C1C(=O)NC(=O)C1c1ccc(N)cc1[N+](=O)[O-] + water (O) | -123.4 | -113.7 |
| CP(C)C1C(=O)NC(=O)C1c1ccc(N)cc1 + chlorine (ClCl) → CP(CCl)C1C(=O)NC(=O)C1c1ccc(N)cc1 + hydrogen chloride (Cl) | -114.1 | -110.8 |
| CP(C)C1C(=O)NC(=O)C1c1ccc(N)cc1 + chlorine (ClCl) → CP(C)C1(Cl)C(=O)NC(=O)C1c1ccc(N)cc1 + hydrogen chloride (Cl) | -104.8 | -99.3 |
| CP(C)C1C(=O)NC(=O)C1c1ccc(N)cc1 + chlorine (ClCl) → CP(C)C1C(=O)NC(=O)C1c1ccc(N)cc1Cl + hydrogen chloride (Cl) | -126.8 | -122.6 |
| CP(C)C1C(=O)NC(=O)C1c1ccc(N)cc1 + nitric acid (O[N+](=O)[O-]) → CP(C)C1C(=O)NC(=O)C1c1ccc(N)c([N+](=O)[O-])c1 + water (O) | -133.0 | -127.7 |
| CP(C)C1C(=O)NC(=O)C1c1ccc(N)cc1 + chlorine (ClCl) → CP(C)C1C(=O)NC(=O)C1c1ccc(N)c(Cl)c1 + hydrogen chloride (Cl) | -126.8 | -123.0 |
| C=CCCNC(=O)C(N)C1CC1 + methane (C) → ethylene (C=C) + CCCNC(=O)C(N)C1CC1 | 22.6 | 18.2 |
| C=CCCNC(=O)C(N)C1CC1 + hydrogen bromide (Br) → NC(C(=O)NCCCCBr)C1CC1 | -66.0 | -20.9 |
| C=CCCNC(=O)C(N)C1CC1 + bromine (BrBr) → NC(C(=O)NCCC(Br)CBr)C1CC1 | -120.8 | -68.7 |
| C=CCCNC(=O)C(N)C1CC1 + chlorine (ClCl) → C=CCC(Cl)NC(=O)C(N)C1CC1 + hydrogen chloride (Cl) | -125.5 | -124.4 |
| C=CCCNC(=O)C(N)C1CC1 + hydrogen ([H][H]) → CCCCNC(=O)C(N)C1CC1 | -120.3 | -87.1 |
| C=CCCNC(=O)C(N)C1CC1 + chlorine (ClCl) → C=CC(Cl)CNC(=O)C(N)C1CC1 + hydrogen chloride (Cl) | -128.6 | -125.7 |
| C=CCCNC(=O)C(N)C1CC1 + water (O) → C=CCCN + NC(C(=O)O)C1CC1 | 38.5 | 31.2 |
| C=CCCNC(=O)C(N)C1CC1 + hydrogen chloride (Cl) → CC(Cl)CCNC(=O)C(N)C1CC1 | -70.4 | -24.7 |
| FC(F)(F)COc1cccc(Cl)c1 + nitric acid (O[N+](=O)[O-]) → O=[N+]([O-])c1cc(Cl)cc(OCC(F)(F)F)c1 + water (O) | -118.7 | -112.4 |
| FC(F)(F)COc1cccc(Cl)c1 + methane (C) → CC(F)(F)F + COc1cccc(Cl)c1 | -6.0 | -12.7 |
| FC(F)(F)COc1cccc(Cl)c1 + chlorine (ClCl) → FC(F)(F)COc1cccc(Cl)c1Cl + hydrogen chloride (Cl) | -103.9 | -100.7 |
| FC(F)(F)COc1cccc(Cl)c1 + methane (C) → CCOc1cccc(Cl)c1 + fluoroform (FC(F)F) | 14.8 | 6.6 |
| FC(F)(F)COc1cccc(Cl)c1 + chlorine (ClCl) → FC(F)(F)C(Cl)Oc1cccc(Cl)c1 + hydrogen chloride (Cl) | -113.0 | -109.2 |
| FC(F)(F)COc1cccc(Cl)c1 + chlorine (ClCl) → FC(F)(F)COc1cc(Cl)cc(Cl)c1 + hydrogen chloride (Cl) | -117.9 | -115.5 |
| FC(F)(F)COc1cccc(Cl)c1 + nitric acid (O[N+](=O)[O-]) → O=[N+]([O-])c1ccc(OCC(F)(F)F)cc1Cl + water (O) | -96.3 | -89.9 |